## Tautomeric equilibria (calculated, gas phase, 298.15 K, from a machine-learned potential, ±0.03 eV)

tautomer A: tautomer B; ΔH (A to B) (eV); ΔG (A to B) (eV)
COOCC(=O)NCC(C)C: COOCC(O)=NCC(C)C; 0.658; 0.663
COOCC(=O)NCC(F)(F)F: COOC=C(O)NCC(F)(F)F; 1.010; 1.002
COOCC(=O)NCC(F)(F)F: COOCC(O)=NCC(F)(F)F; 0.582; 0.603
COOCC(=O)NC[N+](=O)[O-]: COOCC(O)=NC=[N+]([O-])O; 0.878; 0.922
COOCC(=O)NC[N+](=O)[O-]: COOCC(O)=NC[N+](=O)[O-]; 0.648; 0.683
COOCC(=O)NC[N+](=O)[O-]: COOCC(=O)NC=[N+]([O-])O; 0.539; 0.509
COOCC(=O)NC[N+](=O)[O-]: COOC=C(O)NC=[N+]([O-])O; 1.443; 1.429
COP(=O)(CC(=O)NCC(=O)O)OC: COP(=O)(CC(=O)NC=C(O)O)OC; 0.855; 0.896
COP(=O)(CC(=O)NCC(=O)O)OC: COP(=O)(CC(O)=NCC(=O)O)OC; 0.647; 0.665
COP(=O)(CC(=O)NCC(=O)O)OC: COP(=O)(C=C(O)NC=C(O)O)OC; 1.571; 1.621
COP(=O)(CC(=O)NCC(=O)O)OC: COP(=O)(CC(O)=NC=C(O)O)OC; 1.518; 1.522
COP(=O)(CC(=O)NCOC(C)=O)OC: C=C(O)OCNC(=O)CP(=O)(OC)OC; 1.174; 1.168
COP(=O)(CC(=O)NCOC(C)=O)OC: C=C(O)OCNC(O)=CP(=O)(OC)OC; 1.841; 1.907
COP(=O)(CC(=O)NCOC(C)=O)OC: COP(=O)(C=C(O)NCOC(C)=O)OC; 0.472; 0.473
COP(=O)(CC(=O)NCOC(C)=O)OC: C=C(O)OCN=C(O)CP(=O)(OC)OC; 1.716; 1.778
COP(=O)(CC(=O)NCS(C)(=O)=O)OC: COP(=O)(CC(O)=NCS(C)(=O)=O)OC; 0.642; 0.636
COP(=O)(CC(=O)NCS(C)(=O)=O)OC: COP(=O)(C=C(O)NCS(C)(=O)=O)OC; 0.496; 0.513